# Bond lengths and angles (computed, gas phase, atoms numbered as in the SMILES, hydrogens last)

## CP(C)C[C@H](F)C=O

bond: length (Å)
- C1-P2: 1.836
- P2-C3: 1.834
- P2-C4: 1.849
- C4-C5: 1.511
- C5-F6: 1.391
- C5-C7: 1.515
- C7=O8: 1.204

angle: value (degrees)
- C1-P2-C3: 98.9
- C1-P2-C4: 97.8
- C3-P2-C4: 100.5
- P2-C4-C5: 113.2
- C4-C5-F6: 110.5
- C4-C5-C7: 112.2
- F6-C5-C7: 107.3
- C5-C7-O8: 122.7

## O=[N+]([O-])[C@H]1CCC=C[C@H]1c1ccc(F)cc1

bond: length (Å)
- O1=N2: 1.218
- N2-O3: 1.224
- N2-C4: 1.502
- C4-C5: 1.511
- C5-C6: 1.527
- C6-C7: 1.501
- C7=C8: 1.334
- C8-C9: 1.505
- C9-C10: 1.517
- C10:C11: 1.395
- C11:C12: 1.390
- C12:C13: 1.382
- C13-F14: 1.343
- C13:C15: 1.383
- C15:C16: 1.389
- C9-C4: 1.541
- C16:C10: 1.396

angle: value (degrees)
- O1-N2-O3: 125.1
- O1-N2-C4: 118.7
- O3-N2-C4: 116.1
- N2-C4-C5: 112.1
- N2-C4-C9: 108.6
- C5-C4-C9: 112.4
- C4-C5-C6: 108.4
- C5-C6-C7: 112.1
- C6-C7-C8: 123.7
- C7-C8-C9: 124.1
- C8-C9-C10: 112.5
- C8-C9-C4: 108.2
- C10-C9-C4: 113.3
- C9-C10-C11: 121.8